Calculated proton affinities (isolated molecules, 298.15 K, machine-learned potential, ±0.03 eV)

**O=C(OC1CCCCC1)C12CCCCC1CC2**

| ion formed | atom | proton affinity (eV) |
| --- | --- | --- |
| [OH+]=C(OC1CCCCC1)C12CCCCC1CC2 | O | 8.989 |
| O=C([OH+]C1CCCCC1)C12CCCCC1CC2 | O | 8.451 |

**O=C(OC1CCCCO1)c1nnsn1**

| ion formed | atom | proton affinity (eV) |
| --- | --- | --- |
| O=C(OC1CCCCO1)c1nsn[nH+]1 | N | 8.784 |
| O=C(OC1CCCC[OH+]1)c1nnsn1 | O | 8.619 |
| O=C(OC1CCCCO1)c1nns[nH+]1 | N | 8.296 |
| O=C(OC1CCCCO1)c1n[nH+]sn1 | N | 8.173 |

**O=C(OC1CCNC(B(O)O)C1)N1CCCCCC1**

| ion formed | atom | proton affinity (eV) |
| --- | --- | --- |
| O=C(OC1CC[NH2+]C(B(O)O)C1)N1CCCCCC1 | N | 10.219 |
| OB(O)C1CC(OC(=[OH+])N2CCCCCC2)CCN1 | O | 9.433 |
| O=C([OH+]C1CCNC(B(O)O)C1)N1CCCCCC1 | O | 8.367 |

**O=C(OC1CCNCNC1)Sc1cnncn1**

| ion formed | atom | proton affinity (eV) |
| --- | --- | --- |
| O=C(OC1CC[NH2+]CNC1)Sc1cnncn1 | N | 9.761 |
| O=C(OC1CCNC[NH2+]C1)Sc1cnncn1 | N | 9.669 |
| O=C(OC1CCNCNC1)Sc1cn[nH+]cn1 | N | 9.468 |
| O=C(OC1CCNCNC1)Sc1c[nH+]ncn1 | N | 9.380 |
| O=C(OC1CCNCNC1)Sc1cnnc[nH+]1 | N | 9.270 |
| O=C(OC1CCNCNC1)[SH+]c1cnncn1 | S | 7.940 |

**O=C(OC1CNC2CCCCC21)c1cccc2nncnc12**

| ion formed | atom | proton affinity (eV) |
| --- | --- | --- |
| O=C(OC1C[NH2+]C2CCCCC21)c1cccc2nncnc12 | N | 10.166 |
| O=C(OC1CNC2CCCCC21)c1cccc2nnc[nH+]c12 | N | 9.655 |
| [OH+]=C(OC1CNC2CCCCC21)c1cccc2nncnc12 | O | 9.491 |
| O=C(OC1CNC2CCCCC21)c1cccc2n[nH+]cnc12 | N | 9.383 |
| O=C(OC1CNC2CCCCC21)c1cccc2[nH+]ncnc12 | N | 9.165 |

**O=C(OC1Cc2scnc2CCS1)C1CCCC(CCO)N1**

| ion formed | atom | proton affinity (eV) |
| --- | --- | --- |
| O=C(OC1Cc2scnc2CCS1)C1CCCC(CCO)[NH2+]1 | N | 10.303 |
| O=C(OC1Cc2sc[nH+]c2CCS1)C1CCCC(CCO)N1 | N | 10.204 |
| O=C(OC1Cc2scnc2CC[SH+]1)C1CCCC(CCO)N1 | S | 8.706 |